Distorted molecules, calculated positions (Å) and forces (eV/Å, ±0.009). Atoms in the order of the SMILES, hydrogens last

CC[C@H]1CC[C@@H](OC(F)(F)F)C1:

Energy above the relaxed shape: 4.79 eV

25
positions, forces
C -0.60 2.19 2.09 17.20 -16.39 9.08
C 0.61 1.83 1.10 -4.71 -0.22 -0.66
C -0.06 1.13 -0.14 -0.43 3.07 2.62
C 0.93 0.97 -1.25 -2.15 -4.38 1.70
C 0.14 -0.10 -2.01 -2.07 0.25 -2.44
C -0.44 -1.17 -0.99 -1.44 1.98 -0.55
O 0.61 -2.01 -0.68 1.40 -1.67 1.49
C 0.22 -3.25 -0.18 3.45 3.14 -0.34
F -0.30 -3.86 -1.12 -2.95 -3.42 -4.47
F 1.28 -3.92 0.18 1.39 -0.06 0.77
F -0.60 -3.21 0.78 -1.86 0.65 2.75
C -0.73 -0.24 0.21 0.86 0.19 0.75
H 0.00 2.56 2.99 -1.00 0.35 -0.83
H -0.96 1.17 2.69 0.17 2.49 -2.17
H -1.18 2.74 1.89 -14.07 12.85 -5.57
H 1.34 1.17 1.42 1.25 -1.22 1.59
H 1.05 2.76 0.90 0.68 1.11 -0.91
H -0.84 1.97 -0.33 0.75 -1.81 -0.71
H 1.83 0.49 -0.89 0.33 0.06 0.25
H 1.15 1.86 -1.67 0.56 2.59 -1.96
H 0.78 -0.68 -2.65 0.00 -0.07 -1.01
H -0.79 0.43 -2.63 2.39 -1.61 1.49
H -1.32 -1.82 -1.38 1.26 1.59 0.48
H -0.34 -0.68 1.19 -0.19 0.50 -1.29
H -1.78 -0.09 0.39 -0.80 0.05 -0.05

C=CCc1cccc(/C=C\CC#N)c1:

Energy above the relaxed shape: 2.01 eV

27
positions, forces
C 0.29 -2.80 -0.63 4.79 -1.00 1.56
C -0.82 -2.60 -1.21 -3.43 0.43 -1.20
C -1.87 -1.60 -0.78 1.85 0.88 -2.22
C -1.45 -0.69 0.26 2.21 3.19 1.91
C -1.70 -0.84 1.59 -0.97 -2.08 0.81
C -1.18 -0.01 2.59 -0.72 -0.02 1.92
C -0.40 1.06 2.32 -0.06 -0.55 -3.41
C -0.05 1.29 0.91 -2.36 -2.15 4.56
C 0.75 2.36 0.67 4.21 5.14 -1.61
C 1.80 2.52 -0.19 -1.16 -3.58 -1.36
C 2.32 1.30 -1.16 -5.29 0.44 4.39
C 1.75 1.35 -2.43 2.91 -0.02 5.13
N 1.35 1.38 -3.46 -3.03 0.22 -7.10
C -0.61 0.46 0.01 -0.42 -1.49 -4.12
H 1.03 -3.57 -0.91 -0.82 0.45 -0.08
H 0.68 -2.16 0.16 -0.32 0.10 0.22
H -1.16 -3.23 -2.00 -0.03 -0.28 -0.38
H -2.69 -2.13 -0.47 -2.39 -1.26 0.57
H -2.09 -0.97 -1.65 -0.42 -0.27 -0.17
H -2.31 -1.72 1.88 0.30 0.67 0.00
H -1.46 -0.17 3.65 0.10 -0.17 -0.98
H -0.11 1.76 3.03 0.63 0.90 1.25
H 0.66 3.30 1.27 -0.49 -0.98 -0.15
H 2.33 3.40 -0.41 0.34 1.18 0.40
H 3.31 1.35 -1.04 4.30 -0.06 -0.41
H 1.93 0.37 -0.64 0.62 0.75 -0.58
H -0.39 0.71 -1.07 -0.37 -0.41 1.06